Distorted molecules, computed positions (Å) and forces (eV/Å, ±0.009). Atoms in the order of the SMILES, hydrogens last

O/C=C/C=C/CCO

Energy above the relaxed shape: 0.979 eV

atom x y z Fx Fy Fz
O1 3.536 1.969 -1.506 0.001 -1.274 0.814
C2 2.286 1.759 -1.002 -0.803 1.431 -0.860
C3 1.745 0.705 -0.411 2.203 -2.190 0.390
C4 0.395 0.566 0.051 1.066 5.207 -1.903
C5 -0.048 -0.392 0.748 -5.510 -3.035 2.717
C6 -1.567 -0.580 1.242 1.903 3.268 -4.632
C7 -2.339 -1.539 0.334 1.743 1.731 -0.115
O8 -2.402 -1.109 -1.015 0.538 0.052 0.188
H9 4.042 1.169 -1.272 -0.003 0.566 -0.304
H10 1.652 2.607 -1.217 0.026 0.203 -0.015
H11 2.418 -0.164 -0.192 -0.547 0.653 -0.276
H12 -0.176 1.514 -0.066 -0.095 -0.903 -0.099
H13 0.444 -1.261 0.966 1.986 -1.926 0.260
H14 -1.604 -0.807 2.220 -0.069 -1.198 3.357
H15 -1.961 0.451 1.132 -0.329 -0.544 0.106
H16 -3.302 -1.593 0.702 -2.110 -0.310 0.490
H17 -1.854 -2.464 0.429 0.466 -1.685 -0.126
H18 -1.488 -0.894 -1.264 -0.466 -0.046 0.007

C=CC/C=C\CCc1ccccc1

Energy above the relaxed shape: 1.746 eV

atom x y z Fx Fy Fz
C1 -0.079 -0.627 -3.447 -1.060 -1.216 -9.384
C2 0.028 -0.570 -2.226 1.877 -0.528 8.488
C3 0.673 -1.690 -1.329 -2.259 0.589 -0.768
C4 -0.371 -2.222 -0.383 0.945 0.921 2.262
C5 -0.382 -2.107 0.980 -0.484 -0.460 -1.352
C6 0.645 -1.455 1.854 -1.289 -1.966 0.754
C7 0.164 -0.162 2.452 -0.931 -1.358 1.983
C8 -0.026 0.848 1.431 -0.116 2.663 -0.997
C9 -1.301 1.278 1.078 -2.706 -0.374 -2.160
C10 -1.534 2.190 0.005 4.621 1.089 1.292
C11 -0.321 2.952 -0.486 -5.350 -3.302 1.130
C12 0.885 2.531 -0.130 0.668 -0.589 1.768
C13 1.042 1.561 0.852 0.592 -1.614 0.970
H14 -0.534 0.211 -4.076 0.749 -1.398 0.885
H15 0.220 -1.607 -3.973 -0.451 1.784 0.447
H16 -0.258 0.313 -1.687 -0.161 0.309 0.374
H17 1.483 -1.302 -0.776 0.987 0.571 0.463
H18 1.014 -2.508 -1.941 0.228 -0.180 -0.459
H19 -1.226 -2.663 -0.801 -0.953 -0.681 -0.744
H20 -1.245 -2.558 1.495 0.362 0.325 -0.197
H21 0.895 -2.189 2.645 -0.112 0.461 -0.128
H22 1.510 -1.335 1.303 1.934 0.544 -1.085
H23 0.927 0.162 3.171 -0.417 0.022 0.129
H24 -0.836 -0.429 2.990 1.713 0.864 -0.687
H25 -2.226 0.731 1.441 1.346 0.663 -0.109
H26 -2.482 2.485 -0.339 -1.085 0.119 -0.177
H27 -0.499 3.680 -1.182 -0.171 1.776 -1.595
H28 1.687 3.095 -0.452 1.853 0.702 -0.655
H29 2.039 1.289 1.232 -0.329 0.262 -0.451